**Electron affinities of radicals, calculated (isolated molecules, 298.15 K, ±0.5 kcal/mol)**

radical	anion	electron affinity (kcal/mol)
[CH2]S(=O)(=O)c1cccc(N)n1	[CH2-]S(=O)(=O)c1cccc(N)n1	52.8
CS(=O)(=O)c1cccc([NH])n1	CS(=O)(=O)c1cccc([NH-])n1	63.0
[CH2]S(=O)(=O)c1cccc(O)n1	[CH2-]S(=O)(=O)c1cccc(O)n1	57.2
CS(=O)(=O)c1cccc([O])n1	CS(=O)(=O)c1cccc([O-])n1	78.9